# Enthalpies of isomers, calculated (isolated molecules, 298.15 K, ±0.4 kcal/mol)

## C10H13N7O2S2

isomer: relative enthalpy (kcal/mol)
NS(=O)(=O)CSc1[nH]cnc1NC/C=N/c1ccncn1: 0.0
NS(=O)(=O)CSc1[nH]cnc1NC/C=N\c1ccncn1: 0.0

## C6H8N2O

CNc1ccncc1O: 0.0
CC(=O)Cn1cccn1: 10.7
C=C(CO)n1ccnc1: 17.6
Cn1cnc2c1CCO2: 21.7
OCCc1ccnnc1: 25.1
Cc1ccc(/C=N\O)[nH]1: 27.3
c1noc2c1CCCN2: 27.4
COc1[nH]nc2c1CC2: 59.8